**Computed conformers (gas phase, atoms numbered as in the SMILES, hydrogens last, ±0.1 kcal/mol)**

O=C(/C=C\c1ccc(Cl)cc1)OCCO:

| conformer | shape | energy above the lowest (kcal/mol) |
| --- | --- | --- |
| 1 | O1-C2-C3-C4 150°; C3-C4-C5-C6 142°; O1-C2-O12-C13 -3°; C2-O12-C13-C14 -178°; O12-C13-C14-O15 64° | 0.00 |
| 2 | O1-C2-C3-C4 36°; C3-C4-C5-C6 -145°; O1-C2-O12-C13 -2°; C2-O12-C13-C14 -87°; O12-C13-C14-O15 59°; hydrogen bond O15-H···O1 2.11 Å | 0.54 |
| 3 | O1-C2-C3-C4 1°; C3-C4-C5-C6 2°; O1-C2-O12-C13 0°; C2-O12-C13-C14 -178°; O12-C13-C14-O15 64° | 0.63 |
| 4 | O1-C2-C3-C4 -1°; C3-C4-C5-C6 -35°; O1-C2-O12-C13 -4°; C2-O12-C13-C14 73°; O12-C13-C14-O15 -94°; hydrogen bond O15-H···O1 1.91 Å | 0.74 |

CS/C=C\[C@@H](F)C=O:

| conformer | shape | energy above the lowest (kcal/mol) |
| --- | --- | --- |
| 1 | C1-S2-C3-C4 -149°; C3-C4-C5-F6 148°; C4-C5-C7-O8 77° | 0.00 |
| 2 | C1-S2-C3-C4 -141°; C3-C4-C5-F6 -65°; C4-C5-C7-O8 54° | 1.55 |
| 3 | C1-S2-C3-C4 -166°; C3-C4-C5-F6 -32°; C4-C5-C7-O8 93° | 1.84 |
| 4 | C1-S2-C3-C4 -164°; C3-C4-C5-F6 -36°; C4-C5-C7-O8 92° | 1.85 |

CC(=O)NCC(=O)/C=C\O:

| conformer | shape | energy above the lowest (kcal/mol) |
| --- | --- | --- |
| 1 | C1-C2-N4-C5 -180°; C2-N4-C5-C6 -178°; N4-C5-C6-O7 0°; C5-C6-C8-C9 -180°; C8-C9-O10-H19 0°; hydrogen bond O10-H···O7 1.71 Å | 0.00 |
| 2 | C1-C2-N4-C5 179°; C2-N4-C5-C6 96°; N4-C5-C6-O7 123°; C5-C6-C8-C9 180°; C8-C9-O10-H19 1°; hydrogen bond O10-H···O7 1.70 Å | 2.02 |
| 3 | C1-C2-N4-C5 0°; C2-N4-C5-C6 179°; N4-C5-C6-O7 1°; C5-C6-C8-C9 -180°; C8-C9-O10-H19 0°; hydrogen bond O10-H···O7 1.72 Å | 4.14 |
| 4 | C1-C2-N4-C5 11°; C2-N4-C5-C6 78°; N4-C5-C6-O7 -178°; C5-C6-C8-C9 179°; C8-C9-O10-H19 0°; hydrogen bond O10-H···O7 1.67 Å | 4.54 |

CC(C)(C)CS(=O)(=O)[C@@H](CO)COc1nc(Cl)nc(C=O)n1:

| conformer | shape | energy above the lowest (kcal/mol) |
| --- | --- | --- |
| 1 | C1-C2-C5-S6 -174°; C2-C5-S6-O7 75°; C5-S6-C9-C10 171°; S6-C9-C10-O11 -174°; C9-C10-O11-H37 -172° | 0.00 |
| 2 | C1-C2-C5-S6 70°; C2-C5-S6-O7 72°; C5-S6-C9-C10 170°; S6-C9-C10-O11 174°; C9-C10-O11-H37 58° | 0.45 |
| 3 | C1-C2-C5-S6 75°; C2-C5-S6-O7 -51°; C5-S6-C9-C10 -176°; S6-C9-C10-O11 78°; C9-C10-O11-H37 -62°; hydrogen bond O11-H···O8 2.11 Å | 0.47 |
| 4 | C1-C2-C5-S6 -69°; C2-C5-S6-O7 -73°; C5-S6-C9-C10 -78°; S6-C9-C10-O11 -72°; C9-C10-O11-H37 57°; hydrogen bond O11-H···O8 2.00 Å | 0.48 |
| 5 | C1-C2-C5-S6 -170°; C2-C5-S6-O7 76°; C5-S6-C9-C10 159°; S6-C9-C10-O11 -77°; C9-C10-O11-H37 64°; hydrogen bond O11-H···O8 2.01 Å | 0.62 |

O=C(Cc1nnon1)c1ncc[nH]1:

| conformer | shape | energy above the lowest (kcal/mol) |
| --- | --- | --- |
| 1 | O1-C2-C3-C4 -7°; C2-C3-C4-N5 -73°; O1-C2-C9-N10 -180° | 0.00 |
| 2 | O1-C2-C3-C4 -127°; C2-C3-C4-N5 38°; O1-C2-C9-N10 -177° | 1.09 |
| 3 | O1-C2-C3-C4 119°; C2-C3-C4-N5 150°; O1-C2-C9-N10 176° | 1.18 |

Cc1ccccc1N(C)CNN:

| conformer | shape | energy above the lowest (kcal/mol) |
| --- | --- | --- |
| 1 | C6-C7-N8-C9 104°; C7-N8-C10-N11 -157°; N8-C10-N11-N12 51°; C10-N11-N12-H26 -27° | 0.00 |
| 2 | C6-C7-N8-C9 104°; C7-N8-C10-N11 -63°; N8-C10-N11-N12 -54°; C10-N11-N12-H26 -87° | 0.03 |
| 3 | C6-C7-N8-C9 19°; C7-N8-C10-N11 86°; N8-C10-N11-N12 -58°; C10-N11-N12-H26 -88° | 0.54 |
| 4 | C6-C7-N8-C9 24°; C7-N8-C10-N11 69°; N8-C10-N11-N12 179°; C10-N11-N12-H26 87° | 1.98 |
| 5 | C6-C7-N8-C9 18°; C7-N8-C10-N11 38°; N8-C10-N11-N12 53°; C10-N11-N12-H26 -41° | 2.10 |